**Computed enthalpies of homolysis (gas phase, 298.15 K, some bonds left out, from a machine-learned potential, ±0.6 kcal/mol)**

CSC1SCCCS1:

bond	radicals formed	enthalpy of homolysis (kcal/mol)
C-S	C[S] + [CH]1SCCCS1	60.9
C-H	[CH2]SC1SCCCS1 + [H] (hydrogen atom)	93.4
C-H	CS[C]1SCCCS1 + [H] (hydrogen atom)	85.0
C-H	CSC1S[CH]CCS1 + [H] (hydrogen atom)	93.3
C-H	CSC1SC[CH]CS1 + [H] (hydrogen atom)	96.8

CSCC(=O)NCn1ncnn1:

bond	radicals formed	enthalpy of homolysis (kcal/mol)
C-S	[CH3] (methyl radical) + O=C(C[S])NCn1ncnn1	75.9
C-S	C[S] + [CH2]C(=O)NCn1ncnn1	71.7
C-C	[CH2]SC + O=[C]NCn1ncnn1	83.7
C-N	CSC[C]=O + [NH]Cn1ncnn1	99.3
C-N	CSCC([NH])=O + [CH2]n1ncnn1	92.6
C-N	[CH2]NC(=O)CSC + C1=N[N]N=N1	95.5
C-H	[CH2]SCC(=O)NCn1ncnn1 + [H] (hydrogen atom)	95.7
C-H	CS[CH]C(=O)NCn1ncnn1 + [H] (hydrogen atom)	89.5
N-H	CSCC(=O)[N]Cn1ncnn1 + [H] (hydrogen atom)	111.1
C-H	CSCC(=O)N[CH]n1ncnn1 + [H] (hydrogen atom)	89.9
C-H	CSCC(=O)NCn1n[c]nn1 + [H] (hydrogen atom)	121.4

CSCC(=O)Nc1ocnc1NC(C)=O:

bond	radicals formed	enthalpy of homolysis (kcal/mol)
C-S	[CH3] (methyl radical) + CC(=O)Nc1ncoc1NC(=O)C[S]	74.7
C-S	C[S] + [CH2]C(=O)Nc1ocnc1NC(C)=O	69.3
C-C	[CH2]SC + CC(=O)Nc1ncoc1N[C]=O	81.3
C-N	CSC[C]=O + CC(=O)Nc1ncoc1[NH]	71.8
C-N	CSCC([NH])=O + CC(=O)Nc1[c]ocn1	120.4
C-N	CSCC(=O)Nc1[c]nco1 + CC([NH])=O	119.7
C-N	CSCC(=O)Nc1ocnc1[NH] + C[C]=O (acetyl radical)	79.7
C-C	CSCC(=O)Nc1ocnc1N[C]=O + [CH3] (methyl radical)	91.8
C-H	[CH2]SCC(=O)Nc1ocnc1NC(C)=O + [H] (hydrogen atom)	94.1
C-H	CS[CH]C(=O)Nc1ocnc1NC(C)=O + [H] (hydrogen atom)	86.9
N-H	CSCC(=O)[N]c1ocnc1NC(C)=O + [H] (hydrogen atom)	84.6
C-H	CSCC(=O)Nc1o[c]nc1NC(C)=O + [H] (hydrogen atom)	118.5
N-H	CSCC(=O)Nc1ocnc1[N]C(C)=O + [H] (hydrogen atom)	91.0
C-H	[CH2]C(=O)Nc1ncoc1NC(=O)CSC + [H] (hydrogen atom)	97.4

CSCC(C)(C)C1CNC(NO)C1C:

bond	radicals formed	enthalpy of homolysis (kcal/mol)
C-S	[CH3] (methyl radical) + CC1C(NO)NCC1C(C)(C)C[S]	72.8
C-S	C[S] + [CH2]C(C)(C)C1CNC(NO)C1C	72.7
C-C	[CH2]SC + C[C](C)C1CNC(NO)C1C	77.0
C-C	CSC[C](C)C1CNC(NO)C1C + [CH3] (methyl radical)	84.8
C-C	CSC[C](C)C + CC1[CH]CNC1NO	82.8
C-N	CSCC(C)(C)C1CN[CH]C1C + [NH]O	67.4
N-O	CSCC(C)(C)C1CNC([NH])C1C + [OH] (hydroxyl radical)	63.3
C-C	CSCC(C)(C)C1[CH]C(NO)NC1 + [CH3] (methyl radical)	87.3
C-H	[CH2]SCC(C)(C)C1CNC(NO)C1C + [H] (hydrogen atom)	94.7
C-H	CS[CH]C(C)(C)C1CNC(NO)C1C + [H] (hydrogen atom)	92.0
C-H	[CH2]C(C)(CSC)C1CNC(NO)C1C + [H] (hydrogen atom)	103.5
C-H	CSCC(C)(C)[C]1CNC(NO)C1C + [H] (hydrogen atom)	96.1
C-H	CSCC(C)(C)C1[CH]NC(NO)C1C + [H] (hydrogen atom)	91.2
N-H	CSCC(C)(C)C1C[N]C(NO)C1C + [H] (hydrogen atom)	97.7
N-H	CSCC(C)(C)C1CNC([N]O)C1C + [H] (hydrogen atom)	80.8
O-H	CSCC(C)(C)C1CNC(N[O])C1C + [H] (hydrogen atom)	75.2
C-H	CSCC(C)(C)C1CNC(NO)[C]1C + [H] (hydrogen atom)	97.5
C-H	[CH2]C1C(NO)NCC1C(C)(C)CSC + [H] (hydrogen atom)	103.2